Calculated reaction enthalpies from bond strengths (gas phase, 298.15 K, bond dissociation enthalpies in kJ/mol, from a machine-learned potential, ±1.9 kJ/mol)

[N-]=[N+]=NCC1CCC1 + F → [N-]=[N+]=NCF + C1CCC1; broken C-C in [N-]=[N+]=NCC1CCC1 345.8, F-H in F 570.3; formed C-F in [N-]=[N+]=NCF 443.1, C-H in C1CCC1 417.6; ΔH 916.1 - 860.7 = 55.4 kJ/mol

[N-]=[N+]=NCC=O + O → [N-]=[N+]=NCO + C=O; broken C-C in [N-]=[N+]=NCC=O 304.6, O-H in O 496.4; formed C-O in [N-]=[N+]=NCO 373.6, C-H in C=O 368.5; ΔH 801.0 - 742.1 = 58.9 kJ/mol

[N-]=[N+]=NCCC(=O)O + CCl → CCN=[N+]=[N-] + O=C(O)CCl; broken C-C in [N-]=[N+]=NCCC(=O)O 323.8, C-Cl in CCl 349.7; formed C-C in CCN=[N+]=[N-] 343.2, C-Cl in O=C(O)CCl 317.5; ΔH 673.5 - 660.7 = 12.8 kJ/mol

[N-]=[N+]=NCCO + ClCl → OCCl + [N-]=[N+]=NCCl; broken C-C in [N-]=[N+]=NCCO 332.4, Cl-Cl in ClCl 242.0; formed C-Cl in OCCl 348.1, C-Cl in [N-]=[N+]=NCCl 314.1; ΔH 574.4 - 662.2 = -87.8 kJ/mol

[N-]=[N+]=NCCl + OO → [N-]=[N+]=NC(O)Cl + O; broken C-H in [N-]=[N+]=NCCl 379.7, O-O in OO 209.5; formed C-O in [N-]=[N+]=NC(O)Cl 381.0, H-O in O 496.4; ΔH 589.2 - 877.4 = -288.2 kJ/mol